**Calculated reaction enthalpies from bond strengths (gas phase, 298.15 K, bond dissociation enthalpies in kcal/mol, from a machine-learned potential, ±0.5 kcal/mol)**

OCC1CN1 + OO -> OC(O)C1CN1 + O; broken C-H in OCC1CN1 92.4, O-O in OO 50.1; formed C-O in OC(O)C1CN1 97.4, H-O in O 118.6; ΔH 142.5 - 216.0 = -73.5 kcal/mol

CC(C)(C)N1CC1 + S -> CS + CC(C)N1CC1; broken C-C in CC(C)(C)N1CC1 82.1, S-H in S 90.9; formed C-S in CS 74.4, C-H in CC(C)N1CC1 94.0; ΔH 173.0 - 168.4 = 4.6 kcal/mol

FC(F)C1CCCNC1 + F -> FC1CCCNC1 + FCF; broken C-C in FC(F)C1CCCNC1 96.1, F-H in F 136.3; formed C-F in FC1CCCNC1 116.1, C-H in FCF 101.6; ΔH 232.4 - 217.7 = 14.7 kcal/mol

CCCCP(C)(C)=O + OO -> O + CCC(O)CP(C)(C)=O; broken H-C in CCCCP(C)(C)=O 97.3, O-O in OO 50.1; formed H-O in O 118.6, C-O in CCC(O)CP(C)(C)=O 98.0; ΔH 147.4 - 216.6 = -69.2 kcal/mol

C#CCSCF + ClCl -> C#CCSC(F)Cl + Cl; broken C-H in C#CCSCF 97.1, Cl-Cl in ClCl 57.8; formed C-Cl in C#CCSC(F)Cl 79.3, H-Cl in Cl 103.0; ΔH 154.9 - 182.3 = -27.4 kcal/mol

N#Cc1nnnn1C=O + C -> CC=O + N#Cc1nnn[nH]1; broken C-N in N#Cc1nnnn1C=O 92.5, C-H in C 104.7; formed C-C in CC=O 84.4, N-H in N#Cc1nnn[nH]1 110.5; ΔH 197.2 - 194.9 = 2.3 kcal/mol